## Conformers (computed, gas phase, atoms numbered as in the SMILES, hydrogens last, ±0.1 kcal/mol)

### [SiH3]/C=N/Cc1ccc(Cl)cc1

| conformer | shape | ΔE (kcal/mol) |
| --- | --- | --- |
| 1 | C2-N3-C4-C5 -122°; N3-C4-C5-C6 -52° | 0.00 |
| 2 | C2-N3-C4-C5 127°; N3-C4-C5-C6 -147° | 0.05 |

### CC(=O)O[C@](N)(C#N)CC(=O)O

| conformer | shape | ΔE (kcal/mol) |
| --- | --- | --- |
| 1 | C1-C2-O4-C5 -179°; C2-O4-C5-N6 62°; O4-C5-N6-H16 -74°; O4-C5-C9-C10 178°; C5-C9-C10-O11 23°; hydrogen bond N6-H···O3 2.23 Å; hydrogen bond N6-H···O11 2.12 Å | 0.00 |
| 2 | C1-C2-O4-C5 -171°; C2-O4-C5-N6 -63°; O4-C5-N6-H16 -61°; O4-C5-C9-C10 44°; C5-C9-C10-O11 -77°; hydrogen bond N6-H···O3 2.24 Å | 1.49 |
| 3 | C1-C2-O4-C5 177°; C2-O4-C5-N6 64°; O4-C5-N6-H16 -64°; O4-C5-C9-C10 58°; C5-C9-C10-O11 10°; hydrogen bond N6-H···O3 2.29 Å | 1.93 |
| 4 | C1-C2-O4-C5 178°; C2-O4-C5-N6 62°; O4-C5-N6-H16 -65°; O4-C5-C9-C10 -54°; C5-C9-C10-O11 146°; hydrogen bond N6-H···O3 2.14 Å; hydrogen bond O12-H···N6 1.85 Å | 2.16 |
| 5 | C1-C2-O4-C5 178°; C2-O4-C5-N6 60°; O4-C5-N6-H16 -60°; O4-C5-C9-C10 -175°; C5-C9-C10-O11 -79°; hydrogen bond N6-H···O3 2.24 Å | 2.61 |

### N#CC[C@H]1CC[C@H]1CCO

| conformer | shape | ΔE (kcal/mol) |
| --- | --- | --- |
| 1 | C2-C3-C4-C5 70°; C6-C7-C8-C9 -175°; C7-C8-C9-O10 -63°; C8-C9-O10-H23 179° | 0.00 |
| 2 | C2-C3-C4-C5 -174°; C6-C7-C8-C9 -68°; C7-C8-C9-O10 -62°; C8-C9-O10-H23 -66° | 1.03 |
| 3 | C2-C3-C4-C5 72°; C6-C7-C8-C9 -68°; C7-C8-C9-O10 -62°; C8-C9-O10-H23 -179° | 1.03 |
| 4 | C2-C3-C4-C5 -174°; C6-C7-C8-C9 -78°; C7-C8-C9-O10 176°; C8-C9-O10-H23 177° | 1.25 |
| 5 | C2-C3-C4-C5 -175°; C6-C7-C8-C9 -75°; C7-C8-C9-O10 -62°; C8-C9-O10-H23 -179° | 1.38 |

### N#CC[C@H]1CC[C@@H]1CCO

| conformer | shape | ΔE (kcal/mol) |
| --- | --- | --- |
| 1 | C2-C3-C4-C5 -57°; C6-C7-C8-C9 178°; C7-C8-C9-O10 66°; C8-C9-O10-H23 178° | 0.00 |
| 2 | C2-C3-C4-C5 -170°; C6-C7-C8-C9 -65°; C7-C8-C9-O10 -69°; C8-C9-O10-H23 -48° | 0.83 |
| 3 | C2-C3-C4-C5 -173°; C6-C7-C8-C9 66°; C7-C8-C9-O10 61°; C8-C9-O10-H23 178° | 1.46 |
| 4 | C2-C3-C4-C5 -169°; C6-C7-C8-C9 75°; C7-C8-C9-O10 -62°; C8-C9-O10-H23 -178° | 1.50 |
| 5 | C2-C3-C4-C5 177°; C6-C7-C8-C9 141°; C7-C8-C9-O10 52°; C8-C9-O10-H23 64° | 1.56 |

### CC(=O)C/C=C(/C1CC1)P(C)C

| conformer | shape | ΔE (kcal/mol) |
| --- | --- | --- |
| 1 | C1-C2-C4-C5 -171°; C2-C4-C5-C6 -81°; C5-C6-C7-C8 -22°; C5-C6-P10-C11 -147° | 0.00 |
| 2 | C1-C2-C4-C5 87°; C2-C4-C5-C6 -112°; C5-C6-C7-C8 -90°; C5-C6-P10-C11 -114° | 0.26 |
| 3 | C1-C2-C4-C5 177°; C2-C4-C5-C6 121°; C5-C6-C7-C8 93°; C5-C6-P10-C11 -131° | 0.28 |
| 4 | C1-C2-C4-C5 -77°; C2-C4-C5-C6 106°; C5-C6-C7-C8 20°; C5-C6-P10-C11 -129° | 0.29 |
| 5 | C1-C2-C4-C5 -85°; C2-C4-C5-C6 -101°; C5-C6-C7-C8 22°; C5-C6-P10-C11 98° | 0.62 |

### CC(=O)C/C=C(\C1CC1)P(C)C

| conformer | shape | ΔE (kcal/mol) |
| --- | --- | --- |
| 1 | C1-C2-C4-C5 82°; C2-C4-C5-C6 -109°; C5-C6-C7-C8 -63°; C5-C6-P10-C11 -19° | 0.00 |
| 2 | C1-C2-C4-C5 -75°; C2-C4-C5-C6 -88°; C5-C6-C7-C8 -95°; C5-C6-P10-C11 -10° | 0.06 |
| 3 | C1-C2-C4-C5 169°; C2-C4-C5-C6 -139°; C5-C6-C7-C8 -129°; C5-C6-P10-C11 -121° | 0.29 |
| 4 | C1-C2-C4-C5 48°; C2-C4-C5-C6 107°; C5-C6-C7-C8 -129°; C5-C6-P10-C11 -122° | 0.44 |
| 5 | C1-C2-C4-C5 -42°; C2-C4-C5-C6 -47°; C5-C6-C7-C8 -36°; C5-C6-P10-C11 -118° | 1.84 |